Computed conformers (gas phase, atoms numbered as in the SMILES, hydrogens last, ±0.004 eV):

CS[C@](C)(N)O:

conformer: shape | ΔE (eV)
1: C1-S2-C3-C4 -66°; S2-C3-N5-H13 -179°; S2-C3-O6-H15 54° | 0.000
2: C1-S2-C3-C4 57°; S2-C3-N5-H13 -179°; S2-C3-O6-H15 -61° | 0.020
3: C1-S2-C3-C4 -170°; S2-C3-N5-H13 51°; S2-C3-O6-H15 81° | 0.021
4: C1-S2-C3-C4 -69°; S2-C3-N5-H13 -48°; S2-C3-O6-H15 163° | 0.039
5: C1-S2-C3-C4 176°; S2-C3-N5-H13 -69°; S2-C3-O6-H15 -46° | 0.046

CS[C@](N)(O)CC(=O)O:

1: C1-S2-C3-N4 -62°; S2-C3-N4-H13 -174°; S2-C3-O5-H15 -77°; S2-C3-C6-C7 59°; C3-C6-C7-O8 47°; hydrogen bond O5-H···O8 1.95 Å | 0.000
2: C1-S2-C3-N4 173°; S2-C3-N4-H13 -66°; S2-C3-O5-H15 -166°; S2-C3-C6-C7 179°; C3-C6-C7-O8 -47°; hydrogen bond O5-H···O8 1.92 Å | 0.039
3: C1-S2-C3-N4 171°; S2-C3-N4-H13 177°; S2-C3-O5-H15 62°; S2-C3-C6-C7 180°; C3-C6-C7-O8 38°; hydrogen bond N4-H···O8 2.14 Å | 0.066
4: C1-S2-C3-N4 -172°; S2-C3-N4-H13 -45°; S2-C3-O5-H15 45°; S2-C3-C6-C7 -51°; C3-C6-C7-O8 135°; hydrogen bond O9-H···N4 1.87 Å | 0.073
5: C1-S2-C3-N4 66°; S2-C3-N4-H13 43°; S2-C3-O5-H15 92°; S2-C3-C6-C7 -178°; C3-C6-C7-O8 36°; hydrogen bond N4-H···O8 2.12 Å | 0.085

CS[C@](N)(O)CC(C)C:

1: C1-S2-C3-N4 63°; S2-C3-N4-H13 171°; S2-C3-O5-H15 80°; S2-C3-C6-C7 53°; C3-C6-C7-C8 60° | 0.000
2: C1-S2-C3-N4 176°; S2-C3-N4-H13 -56°; S2-C3-O5-H15 52°; S2-C3-C6-C7 -166°; C3-C6-C7-C8 175° | 0.002
3: C1-S2-C3-N4 178°; S2-C3-N4-H13 173°; S2-C3-O5-H15 66°; S2-C3-C6-C7 -47°; C3-C6-C7-C8 176° | 0.009
4: C1-S2-C3-N4 66°; S2-C3-N4-H13 169°; S2-C3-O5-H15 84°; S2-C3-C6-C7 -45°; C3-C6-C7-C8 178° | 0.022
5: C1-S2-C3-N4 65°; S2-C3-N4-H13 168°; S2-C3-O5-H15 81°; S2-C3-C6-C7 86°; C3-C6-C7-C8 172° | 0.042

CS[C@](N)(O)CC1CC1:

1: C1-S2-C3-N4 -66°; S2-C3-N4-H13 -176°; S2-C3-O5-H15 -73°; S2-C3-C6-C7 60°; C3-C6-C7-C8 86° | 0.000
2: C1-S2-C3-N4 174°; S2-C3-N4-H13 179°; S2-C3-O5-H15 54°; S2-C3-C6-C7 -177°; C3-C6-C7-C8 89° | 0.017
3: C1-S2-C3-N4 66°; S2-C3-N4-H13 46°; S2-C3-O5-H15 85°; S2-C3-C6-C7 -175°; C3-C6-C7-C8 91° | 0.041
4: C1-S2-C3-N4 174°; S2-C3-N4-H13 -57°; S2-C3-O5-H15 53°; S2-C3-C6-C7 -58°; C3-C6-C7-C8 166° | 0.058
5: C1-S2-C3-N4 62°; S2-C3-N4-H13 -59°; S2-C3-O5-H15 -67°; S2-C3-C6-C7 66°; C3-C6-C7-C8 155° | 0.058

CS[C@](N)(O)CCN:

1: C1-S2-C3-N4 167°; S2-C3-N4-H12 85°; S2-C3-O5-H14 140°; S2-C3-C6-C7 -57°; C3-C6-C7-N8 -69°; hydrogen bond N4-H···N8 2.09 Å | 0.000
2: C1-S2-C3-N4 169°; S2-C3-N4-H12 28°; S2-C3-O5-H14 79°; S2-C3-C6-C7 -179°; C3-C6-C7-N8 72°; hydrogen bond N4-H···N8 2.12 Å | 0.032
3: C1-S2-C3-N4 172°; S2-C3-N4-H12 -28°; S2-C3-O5-H14 100°; S2-C3-C6-C7 -44°; C3-C6-C7-N8 -52°; hydrogen bond N4-H···N8 2.20 Å | 0.041
4: C1-S2-C3-N4 179°; S2-C3-N4-H12 -55°; S2-C3-O5-H14 50°; S2-C3-C6-C7 -58°; C3-C6-C7-N8 82° | 0.045
5: C1-S2-C3-N4 169°; S2-C3-N4-H12 23°; S2-C3-O5-H14 73°; S2-C3-C6-C7 167°; C3-C6-C7-N8 52°; hydrogen bond N4-H···N8 2.20 Å | 0.063

CS[C@](N)(O)CO:

1: C1-S2-C3-N4 -58°; S2-C3-N4-H11 -176°; S2-C3-O5-H13 -83°; S2-C3-C6-O7 64°; C3-C6-O7-H16 -60°; hydrogen bond O5-H···O7 2.18 Å | 0.000
2: C1-S2-C3-N4 172°; S2-C3-N4-H11 49°; S2-C3-O5-H13 -158°; S2-C3-C6-O7 174°; C3-C6-O7-H16 57°; hydrogen bond O5-H···O7 2.17 Å | 0.024
3: C1-S2-C3-N4 170°; S2-C3-N4-H11 37°; S2-C3-O5-H13 79°; S2-C3-C6-O7 -176°; C3-C6-O7-H16 -59° | 0.051
4: C1-S2-C3-N4 65°; S2-C3-N4-H11 -81°; S2-C3-O5-H13 -155°; S2-C3-C6-O7 174°; C3-C6-O7-H16 55°; hydrogen bond O5-H···O7 2.21 Å | 0.076
5: C1-S2-C3-N4 138°; S2-C3-N4-H11 -57°; S2-C3-O5-H13 -85°; S2-C3-C6-O7 68°; C3-C6-O7-H16 -73°; hydrogen bond O5-H···O7 2.21 Å | 0.084